Calculated reaction enthalpies from bond strengths (gas phase, 298.15 K, bond dissociation enthalpies in kJ/mol, ±2 kJ/mol)

CCCP(=O)(OC)OC + ClCl -> COP(=O)(CCl)OC + CCCl; broken C-C in CCCP(=O)(OC)OC 374.1, Cl-Cl in ClCl 242.0; formed C-Cl in COP(=O)(CCl)OC 337.4, C-Cl in CCCl 354.2; ΔH 616.1 - 691.6 = -75.5 kJ/mol